## Enthalpies of isomers (computed, gas phase, 298.15 K)

### C14H14N2 (±3 kJ/mol)

isomer: ΔH relative to the lowest isomer listed (kJ/mol)
- c1cc([C@H]2CC[C@@H]2c2ccncc2)ccn1: 9
- N#Cc1ccc([C@@H]2C=C[C@@H](CN)C=C2)cc1: 20
- N#CC[C@@H]1C=C[C@H](c2ccc(N)cc2)C=C1: 0

### C7H9N3O2 (±2 kJ/mol)

- CC(=O)N[C@H]1CC(=O)N(C#N)C1: 26
- NCN(C(=O)O)c1ccncc1: 0
- CN(C)c1cc([N+](=O)[O-])ccn1: 337
- NCOc1ccnc(C(N)=O)c1: 3
- COC(=O)N(C)c1ccncn1: 29

### C8H14F3N3O3S (±1.2 kJ/mol)

- CO[C@H]1SC[C@H](OC(F)(F)F)[C@H]2OCN[C@@]12NN: 0
- CO[C@H]1SC[C@@H](OC(F)(F)F)[C@H]2OCN[C@@]12NN: 14
- CO[C@H]1SC[C@H](OC(F)(F)F)[C@H]2OCN[C@]12NN: 36
- CO[C@H]1SC[C@H](OC(F)(F)F)[C@@H]2OCN[C@@]12NN: 19